**Bonds broken and formed, calculated (isolated molecules, 298.15 K, bond dissociation enthalpies in kJ/mol, ±2 kJ/mol)**

CC(C)c1cccnc1C(F)(F)F + Cl → CC(C)c1ccc(Cl)nc1C(F)(F)F + [H][H]: ΔH 59.2 kJ/mol
  broken: C-H in CC(C)c1cccnc1C(F)(F)F 452.4, Cl-H in Cl 431.1
  formed: C-Cl in CC(C)c1ccc(Cl)nc1C(F)(F)F 388.9, H-H in [H][H] 435.4

Cc1ccc2cc(F)oc2c1 + S → CS + Fc1cc2ccccc2o1: ΔH 28.4 kJ/mol
  broken: C-C in Cc1ccc2cc(F)oc2c1 433.2, S-H in S 380.5
  formed: C-S in CS 311.1, C-H in Fc1cc2ccccc2o1 474.2

CC(=O)c1cc(Cl)nc(C(=O)O)n1 + F → CC(=O)F + O=C(O)c1nccc(Cl)n1: ΔH -0.7 kJ/mol
  broken: C-C in CC(=O)c1cc(Cl)nc(C(=O)O)n1 391.9, F-H in F 570.3
  formed: C-F in CC(=O)F 509.2, C-H in O=C(O)c1nccc(Cl)n1 453.7